Enthalpies of homolysis (calculated, isolated molecules, 298.15 K, some bonds left out, ±0.02 eV):

**CC(CN)CN(C)C**

| bond | radicals formed | enthalpy of homolysis (eV) |
| --- | --- | --- |
| C-C | [CH3] + CN(C)C[CH]CN | 3.872 |
| C-C | C[CH]CN(C)C + [CH2]N | 3.521 |
| C-N | [CH2]C(C)CN(C)C + [NH2] | 3.740 |
| C-C | C[CH]CN + [CH2]N(C)C | 3.504 |
| C-N | [CH2]C(C)CN + C[N]C | 3.470 |
| C-N | C[N]CC(C)CN + [CH3] | 3.383 |
| C-H | [CH2]C(CN)CN(C)C + [H] | 4.428 |
| C-H | C[C](CN)CN(C)C + [H] | 4.236 |
| C-H | CC([CH]N)CN(C)C + [H] | 4.046 |
| N-H | CC(C[NH])CN(C)C + [H] | 4.321 |
| C-H | CC([CH]N(C)C)CN + [H] | 4.016 |
| C-H | [CH2]N(C)CC(C)CN + [H] | 4.010 |

**CC(CC[N+](=O)[O-])O[N+](=O)[O-]**

| bond | radicals formed | enthalpy of homolysis (eV) |
| --- | --- | --- |
| C-C | [CH2]C(C)O[N+](=O)[O-] + [CH2][N+](=O)[O-] | 3.936 |
| C-O | C[CH]CC[N+](=O)[O-] + [O][N+](=O)[O-] | 3.626 |
| C-H | [CH2]C(CC[N+](=O)[O-])O[N+](=O)[O-] + [H] | 4.472 |
| C-H | CC([CH]C[N+](=O)[O-])O[N+](=O)[O-] + [H] | 4.313 |
| C-H | CC(C[CH][N+](=O)[O-])O[N+](=O)[O-] + [H] | 4.211 |
| C-N | [CH2]CC(C)O[N+](=O)[O-] + O=[N+][O-] | 2.661 |
| N-O | CC([O])CC[N+](=O)[O-] + O=[N+][O-] | 1.778 |

**C1CSC2CCNC2C1**

| bond | radicals formed | enthalpy of homolysis (eV) |
| --- | --- | --- |
| C-H | [CH]1CSC2CCNC2C1 + [H] | 4.214 |
| C-H | [CH]1CCC2NCCC2S1 + [H] | 4.042 |
| C-H | C1CS[C]2CCNC2C1 + [H] | 3.933 |
| C-H | [CH]1CNC2CCCSC12 + [H] | 4.271 |
| C-H | [CH]1CC2SCCCC2N1 + [H] | 3.949 |
| N-H | C1CSC2CC[N]C2C1 + [H] | 3.980 |
| C-H | C1CSC2CCN[C]2C1 + [H] | 3.840 |
| C-H | [CH]1CCSC2CCNC12 + [H] | 4.319 |